Enthalpies of homolysis, computed (isolated molecules, 298.15 K, from a machine-learned potential, ±0.5 kcal/mol)

CC(C)C(O)C(=O)OCC#N

bond,radicals formed,enthalpy of homolysis (kcal/mol)
C-C,[CH3] (methyl radical) + C[CH]C(O)C(=O)OCC#N,90.4
C-C,C[CH]C (isopropyl radical) + N#CCOC(=O)[CH]O,74.8
C-O,CC(C)[CH]C(=O)OCC#N + [OH] (hydroxyl radical),89.7
C-C,CC(C)[CH]O + N#CCO[C]=O,92.9
C-O,CC(C)C(O)[C]=O + N#CC[O],101.4
C-O,CC(C)C(O)C([O])=O + [CH2]C#N,78.5
C-C,[CH2]OC(=O)C(O)C(C)C + [C]#N,114.2
C-H,[CH2]C(C)C(O)C(=O)OCC#N + [H] (hydrogen atom),102.3
C-H,C[C](C)C(O)C(=O)OCC#N + [H] (hydrogen atom),97.6
C-H,CC(C)[C](O)C(=O)OCC#N + [H] (hydrogen atom),83.0
O-H,CC(C)C([O])C(=O)OCC#N + [H] (hydrogen atom),110.1
C-H,CC(C)C(O)C(=O)O[CH]C#N + [H] (hydrogen atom),91.3

CSCN=CCN(C)C

bond,radicals formed,enthalpy of homolysis (kcal/mol)
C-S,[CH3] (methyl radical) + CN(C)CC=NC[S],74.5
C-S,C[S] + [CH2]N=CCN(C)C,61.6
C-N,[CH2]SC + CN(C)CC=[N],67.3
C-C,[CH]=NCSC + [CH2]N(C)C,82.7
C-N,[CH2]C=NCSC + C[N]C,68.1
C-N,C[N]CC=NCSC + [CH3] (methyl radical),79.1
C-H,[CH2]SCN=CCN(C)C + [H] (hydrogen atom),94.0
C-H,CS[CH]N=CCN(C)C + [H] (hydrogen atom),81.0
C-H,CSCN=[C]CN(C)C + [H] (hydrogen atom),98.3
C-H,CSCN=C[CH]N(C)C + [H] (hydrogen atom),78.7
C-H,[CH2]N(C)CC=NCSC + [H] (hydrogen atom),92.8

CC(C)(C)c1cnc(C2CC2)nc1

bond,radicals formed,enthalpy of homolysis (kcal/mol)
C-C,[CH3] (methyl radical) + C[C](C)c1cnc(C2CC2)nc1,76.3
C-C,C[C](C)C (tert-butyl radical) + [c]1cnc(C2CC2)nc1,100.9
C-C,CC(C)(C)c1cn[c]nc1 + [CH]1CC1,113.6
C-H,[CH2]C(C)(C)c1cnc(C2CC2)nc1 + [H] (hydrogen atom),102.2
C-H,CC(C)(C)c1[c]nc(C2CC2)nc1 + [H] (hydrogen atom),104.5
C-H,CC(C)(C)c1cnc([C]2CC2)nc1 + [H] (hydrogen atom),103.2
C-H,CC(C)(C)c1cnc(C2[CH]C2)nc1 + [H] (hydrogen atom),109.0